**Calculated geometry and vibrations (gas phase, Å, at the energy minimum)**

CN(C)[C@@H]1O[C@@H]1c1ccc(C#N)cc1, C11H12N2O:

26
C11H12N2O
H -1.814 0.425 -0.797
C -0.359 0.534 2.169
H 1.677 -0.876 -0.135
N -0.031 0.478 -1.881
H 0.192 2.602 -1.701
C 0.697 1.631 0.217
H 0.613 2.576 0.744
O 1.765 1.591 -0.734
C -1.483 0.426 -1.835
C -0.633 -0.576 2.955
C 0.465 0.426 1.049
H 1.555 0.464 -3.234
N -0.574 -3.894 4.075
C -0.065 -1.807 2.624
C 0.440 1.646 -1.231
H -1.820 -0.495 -2.306
H -1.954 1.272 -2.356
H 1.213 -2.875 1.271
C 0.775 -1.918 1.513
H -0.791 1.492 2.428
C -0.345 -2.961 3.427
C 0.468 0.418 -3.246
H 0.164 -0.524 -3.698
H 0.086 1.242 -3.867
C 1.035 -0.805 0.729
H -1.276 -0.496 3.819

Frequencies (harmonic, cm-1): 40, 56, 66, 104, 132, 182, 221, 239, 245, 260, 316, 359, 370, 410, 442, 488, 542, 549, 570, 611, 651, 717, 749, 809, 846, 854, 881, 913, 944, 975, 992, 1040, 1050, 1071, 1110, 1126, 1128, 1145, 1196, 1197, 1219, 1230, 1258, 1276, 1320, 1336, 1342, 1390, 1430, 1442, 1460, 1488, 1493, 1503, 1509, 1522, 1550, 1614, 1662, 2280, 2956, 2959, 3030, 3081, 3089, 3130, 3132, 3137, 3180, 3205, 3210, 3232
Zero-point energy: 131.9 kcal/mol
Entropy at 298.15 K (vibrations below 60 cm^-1 counted as 60): 474.2 J/(mol K)
Rotational constants (GHz): 1.561, 0.362, 0.340

CN(C)[C@@H]1O[C@H]1c1ccc(C#N)cc1, C11H12N2O:

26
C11H12N2O
H -0.755 -0.990 3.931
H -1.754 -0.364 -0.192
C -0.252 -1.775 3.355
C -0.156 -0.642 1.289
C 1.713 2.262 -1.557
H -2.324 -2.216 0.768
H -2.334 -2.902 2.385
H 0.921 -0.550 1.371
O -0.825 0.641 1.429
H -2.688 -1.179 2.169
H -0.493 -2.741 3.795
H 0.823 -1.624 3.426
C 2.386 2.464 -3.904
N 3.043 2.949 -4.725
C 0.935 1.668 -0.574
H -0.839 -0.481 -2.503
C 0.020 0.673 -0.908
C -0.793 0.009 0.143
C 0.656 0.867 -3.229
H 2.422 3.036 -1.304
C 1.577 1.858 -2.886
H 0.554 0.565 -4.261
C -0.121 0.284 -2.240
N -0.653 -1.775 1.954
C -2.080 -2.016 1.808
H 1.018 1.980 0.458

Frequencies (harmonic, cm-1): 39, 49, 62, 109, 141, 157, 202, 231, 249, 268, 275, 364, 408, 416, 448, 495, 522, 553, 559, 603, 651, 738, 745, 764, 840, 857, 860, 885, 947, 979, 997, 1039, 1072, 1079, 1116, 1122, 1128, 1150, 1188, 1194, 1218, 1231, 1249, 1272, 1315, 1329, 1352, 1387, 1435, 1444, 1466, 1494, 1501, 1511, 1515, 1534, 1550, 1614, 1662, 2281, 2992, 3002, 3090, 3100, 3131, 3135, 3142, 3149, 3182, 3199, 3211, 3213
Zero-point energy: 132.1 kcal/mol
Entropy at 298.15 K (vibrations below 60 cm^-1 counted as 60): 476.3 J/(mol K)
Rotational constants (GHz): 2.517, 0.276, 0.263

CC(C)[C@@]1(F)CCO[C@H](Br)[C@@H]2NCNC[C@@H]21, C11H20BrFN2O:

36
C11H20BrFN2O
C 0.723 0.520 0.287
Br -2.263 3.331 -0.954
H -1.120 0.005 -1.665
N 2.331 0.511 -1.646
C -2.454 0.191 0.014
H -2.151 -2.625 0.768
H 1.611 -1.062 2.248
C -0.320 -1.559 1.329
H 0.745 0.671 1.369
C 0.177 1.825 -0.320
H 2.628 -0.531 0.127
C -1.184 2.212 0.301
C -0.101 -0.777 0.024
H 1.914 -0.304 -2.075
H -1.000 2.909 1.111
H 0.852 2.618 0.047
H 1.746 1.705 -3.239
H 1.586 -2.583 1.352
H -0.653 -3.478 0.387
F 0.666 -1.626 -0.813
H -3.191 0.623 -0.664
N 0.269 1.760 -1.770
C 1.002 -1.930 2.000
C 1.684 1.694 -2.153
H -0.160 2.585 -2.174
O -1.942 1.219 0.861
H -1.782 -1.512 -1.070
C -1.140 -2.829 1.115
H -1.219 -3.377 2.053
H -0.872 -0.886 1.991
H 2.749 1.219 0.254
H 0.803 -2.467 2.927
H -2.968 -0.472 0.707
C -1.382 -0.544 -0.766
C 2.181 0.403 -0.201
H 2.235 2.562 -1.762

Frequencies (harmonic, cm-1): 26, 91, 110, 141, 156, 171, 184, 217, 236, 247, 271, 284, 299, 322, 344, 355, 391, 399, 420, 428, 489, 501, 529, 570, 630, 661, 684, 764, 772, 817, 834, 857, 878, 896, 903, 936, 952, 972, 977, 981, 997, 1025, 1041, 1050, 1095, 1121, 1132, 1141, 1169, 1175, 1189, 1208, 1211, 1229, 1256, 1276, 1279, 1293, 1300, 1318, 1352, 1358, 1372, 1384, 1396, 1400, 1403, 1409, 1417, 1424, 1425, 1433, 1472, 1492, 1494, 1502, 1507, 1508, 1511, 1514, 1522, 1528, 2900, 2952, 3028, 3041, 3042, 3045, 3049, 3050, 3077, 3108, 3112, 3115, 3120, 3123, 3126, 3130, 3137, 3142, 3509, 3545
Zero-point energy: 197.8 kcal/mol
Entropy at 298.15 K (vibrations below 60 cm^-1 counted as 60): 509.8 J/(mol K)
Rotational constants (GHz): 0.653, 0.308, 0.240

CC(C)[C@@]1(F)CCO[C@H](Br)[C@@H]2NCNC[C@H]21, C11H20BrFN2O:

36
C11H20BrFN2O
C 2.078 -0.675 0.946
H -1.733 -0.149 -0.723
H 0.690 -0.031 -4.214
H -0.450 3.156 -1.362
H -1.928 2.389 2.221
C -0.655 -0.248 -0.578
H -2.516 1.356 0.917
C 0.639 -0.186 -3.138
C -0.235 -1.486 -1.394
C -1.621 1.785 1.372
H 0.780 -1.791 -1.146
H -1.178 -1.036 -3.144
H 0.665 -2.277 0.837
H 0.720 1.837 -2.827
H 1.639 -0.477 -2.786
C -0.033 1.064 -1.096
Br -2.674 2.158 -1.698
N -0.244 -1.283 -2.834
H 0.909 1.258 -0.561
H 2.902 -1.306 1.281
H 0.985 -0.724 3.434
O -1.020 2.717 0.475
H 2.207 0.301 1.415
N 0.154 1.048 -2.542
C 0.765 -1.617 2.848
C -0.485 -0.502 0.939
H 1.542 -2.349 3.066
C 0.754 -1.318 1.350
H 0.325 1.209 1.978
H 2.178 -0.547 -0.130
C -0.641 0.725 1.828
H -0.964 0.354 2.801
H -0.188 -2.023 3.180
H -0.893 -2.314 -1.134
F -1.588 -1.338 1.249
C -0.887 2.317 -0.828

Frequencies (harmonic, cm-1): 52, 59, 98, 109, 148, 172, 208, 225, 228, 243, 266, 271, 286, 316, 331, 355, 378, 387, 431, 451, 472, 473, 502, 555, 563, 584, 602, 694, 737, 801, 850, 857, 892, 904, 931, 941, 968, 974, 988, 1003, 1013, 1025, 1051, 1073, 1122, 1133, 1138, 1145, 1161, 1175, 1183, 1197, 1222, 1235, 1245, 1262, 1275, 1301, 1320, 1329, 1341, 1357, 1368, 1378, 1387, 1393, 1402, 1410, 1418, 1422, 1427, 1429, 1462, 1497, 1499, 1502, 1504, 1509, 1516, 1517, 1523, 1528, 2958, 2964, 3039, 3042, 3051, 3057, 3060, 3062, 3070, 3095, 3105, 3111, 3114, 3114, 3116, 3125, 3126, 3135, 3498, 3530
Zero-point energy: 197.4 kcal/mol
Entropy at 298.15 K (vibrations below 60 cm^-1 counted as 60): 519.1 J/(mol K)
Rotational constants (GHz): 0.595, 0.332, 0.263